Computed vibrations (gas phase, harmonic):

**Fc1ccc(C(=S)CS)cc1, C8H7FS2**

Harmonic vibrations (cm^-1): 26, 76, 91, 157, 200, 235, 291, 314, 391, 417, 439, 462, 510, 593, 641, 673, 715, 745, 800, 824, 840, 860, 947, 965, 993, 1030, 1041, 1120, 1164, 1183, 1211, 1261, 1277, 1312, 1327, 1346, 1444, 1482, 1546, 1632, 1648, 2700, 3080, 3152, 3204, 3211, 3220, 3225
Zero-point energy: 3.473 eV
Entropy at 298.15 K (vibrations below 60 cm^-1 counted as 60): 426.7 J/(mol K)
Rotational constants (GHz): 1.466, 0.477, 0.374

**N#CC(=S)CC1CC1, C6H7NS**

Harmonic vibrations (cm^-1): 38, 68, 118, 182, 270, 337, 348, 384, 544, 595, 727, 780, 814, 846, 898, 958, 990, 1052, 1076, 1083, 1141, 1193, 1204, 1217, 1236, 1289, 1323, 1419, 1471, 1478, 1519, 2250, 3036, 3111, 3144, 3150, 3171, 3233, 3246
Zero-point energy: 3.158 eV
Entropy at 298.15 K (vibrations below 60 cm^-1 counted as 60): 382.7 J/(mol K)
Rotational constants (GHz): 2.475, 1.179, 0.907

**N#CC(=S)CCC(=O)O, C5H5NO2S**

Harmonic vibrations (cm^-1): 37, 54, 82, 151, 229, 248, 273, 366, 504, 517, 523, 563, 633, 643, 678, 814, 935, 969, 1055, 1116, 1165, 1206, 1251, 1283, 1326, 1393, 1439, 1449, 1460, 1818, 2253, 3042, 3068, 3085, 3125, 3772
Zero-point energy: 2.636 eV
Entropy at 298.15 K (vibrations below 60 cm^-1 counted as 60): 403.8 J/(mol K)
Rotational constants (GHz): 2.704, 0.820, 0.738